## Acidities, calculated (gas phase, 298.15 K, ±2 kJ/mol)

### C#CC1CC(=O)NC1=O

ion formed: atom | deprotonation enthalpy (kJ/mol)
C#CC1CC(=O)[N-]C1=O: N | 1410.8
C#C[C-]1CC(=O)NC1=O: C | 1426.5
C#CC1[CH-]C(=O)NC1=O: C | 1483.6
[C-]#CC1CC(=O)NC1=O: C | 1537.7

### CS(=O)(=O)CCCCN

CS(=O)(=O)[CH-]CCCN: C | 1522.2
[CH2-]S(=O)(=O)CCCCN: C | 1525.3
CS(=O)(=O)CCCC[NH-]: N | 1583.8

### NC1CCC(Cl)CC1

[NH-]C1CCC(Cl)CC1: N | 1625.4

### OB(O)C1CCOCN1

[O-]B(O)C1CCOCN1: O | 1477.4
OB(O)C1CCOC[N-]1: N | 1556.9

### COC=CCCCO

COC=CCCC[O-]: O | 1569.3

### Sc1cocc1C1CC1

[S-]c1cocc1C1CC1: S | 1425.3